Reaction thermochemistry, calculated (isolated molecules, 298.15 K, ±3 kJ/mol)

{"reaction": "N#Cc1ccc2ccc(Br)nc2c1Cl + Cl = N#Cc1ccc2ccc(Br)nc2c1 + ClCl", "type": "reverse of the chlorination of the aromatic ring", "delta_h_kj_per_mol": 106, "gibbs_energy_of_reaction_kj_per_mol": 104, "log10_k": -18.1}
{"reaction": "C#N + Cc1ccc2ccc(Br)nc2c1 = N#Cc1ccc2ccc(Br)nc2c1 + C", "type": "reverse of the exchange of groups with methane", "delta_h_kj_per_mol": -29, "gibbs_energy_of_reaction_kj_per_mol": -25, "log10_k": 4.4}
{"reaction": "N#Cc1ccc2ccc(Cl)nc2c1 + Br = N#Cc1ccc2ccc(Br)nc2c1 + Cl", "type": "reverse of the exchange of bromine for chlorine", "delta_h_kj_per_mol": -2, "gibbs_energy_of_reaction_kj_per_mol": -2, "log10_k": 0.4}
{"reaction": "N#Cc1ccc2ccc(Br)nc2c1[N+](=O)[O-] + O = N#Cc1ccc2ccc(Br)nc2c1 + O[N+](=O)[O-]", "type": "reverse of the nitration of the aromatic ring with nitric acid", "delta_h_kj_per_mol": 79, "gibbs_energy_of_reaction_kj_per_mol": 74, "log10_k": -13.0}
{"reaction": "NC(=O)c1ccc2ccc(Br)nc2c1 = N#Cc1ccc2ccc(Br)nc2c1 + O", "type": "reverse of the addition of water to the C≡N bond", "delta_h_kj_per_mol": 79, "gibbs_energy_of_reaction_kj_per_mol": 31, "log10_k": -5.5}
{"reaction": "N#Cc1ccc2cc(Cl)c(Br)nc2c1 + Cl = N#Cc1ccc2ccc(Br)nc2c1 + ClCl", "type": "reverse of the chlorination of the aromatic ring", "delta_h_kj_per_mol": 108, "gibbs_energy_of_reaction_kj_per_mol": 106, "log10_k": -18.5}
{"reaction": "N#Cc1cc([N+](=O)[O-])c2ccc(Br)nc2c1 + O = N#Cc1ccc2ccc(Br)nc2c1 + O[N+](=O)[O-]", "type": "reverse of the nitration of the aromatic ring with nitric acid", "delta_h_kj_per_mol": 100, "gibbs_energy_of_reaction_kj_per_mol": 94, "log10_k": -16.4}